Calculated positions (bohr) and forces (hartree/bohr, ±0.00018), one bond to hydrogen stretched or pressed. Atoms in the order of the SMILES, hydrogens last

| molecule | bond | relaxed length (bohr) | length (bohr) | force on H, away from its neighbour (hartree/bohr) | energy above the relaxed shape (hartree) |
| --- | --- | --- | --- | --- | --- |
| C=C(/C=C\[Si](C)(C)C)C(C)C | C7–H20 | 2.061 | 2.682 | -0.0868 | 0.0365 |

C=C(/C=C\[Si](C)(C)C)C(C)C:

{"atoms": ["C", "C", "C", "C", "Si", "C", "C", "C", "C", "C", "C", "H", "H", "H", "H", "H", "H", "H", "H", "H", "H", "H", "H", "H", "H", "H", "H", "H", "H", "H", "H"],
 "positions": [[-0.842, 0.244, 3.705], [-2.039, 1.268, 1.73], [-3.16, -0.345, -0.25], [-2.018, -2.219, -1.528], [1.361, -3.272, -1.578], [1.804, -4.762, -4.754], [2.022, -5.722, 0.883], [3.636, -0.593, -1.263], [-2.444, 4.076, 1.386], [-1.031, 5.008, -0.96], [-1.724, 5.652, 3.677], [-0.691, -1.785, 3.882], [-0.034, 1.383, 5.196], [-5.118, 0.103, -0.698], [-3.231, -3.206, -2.867], [3.736, -5.441, -4.989], [1.421, -3.416, -6.269], [0.539, -6.37, -5.004], [1.972, -4.94, 2.788], [0.234, -7.717, 0.765], [3.894, -6.536, 0.588], [3.559, 0.276, 0.601], [3.249, 0.869, -2.664], [5.557, -1.279, -1.578], [-4.469, 4.332, 1.035], [-1.474, 6.984, -1.333], [1.003, 4.846, -0.666], [-1.522, 3.905, -2.625], [-2.163, 7.634, 3.337], [0.298, 5.518, 4.057], [-2.737, 5.048, 5.366]],
 "forces": [[0.0007, -0.0005, 0.0009], [-0.0005, 0.0003, -0.0009], [0.0, 0.0, -0.0001], [0.0002, 0.0003, 0.0002], [-0.0051, -0.0029, -0.0025], [0.0001, 0.0004, 0.0003], [-0.0482, -0.0521, -0.0039], [0.0007, -0.0002, 0.0016], [0.0004, 0.0, -0.0003], [0.0001, 0.0, 0.0007], [-0.0001, -0.0002, 0.0007], [-0.0001, 0.0002, 0.0], [-0.0002, -0.0001, -0.0002], [0.0, 0.0, 0.0001], [0.0003, -0.0001, 0.0001], [0.0004, -0.0002, -0.0001], [0.0001, 0.0, 0.0001], [-0.0001, 0.0001, 0.0002], [-0.0038, -0.0043, 0.0007], [0.0582, 0.0643, 0.0042], [-0.0028, -0.0051, -0.0002], [0.0001, 0.0, -0.0003], [-0.0003, -0.0004, -0.0002], [0.0002, 0.0001, 0.0], [-0.0003, 0.0, 0.0], [0.0, 0.0002, 0.0], [-0.0001, 0.0, -0.0001], [-0.0002, -0.0002, -0.0004], [0.0, 0.0002, -0.0001], [-0.0001, 0.0001, -0.0001], [0.0002, 0.0, -0.0003]]}